A molecule relaxed and distorted, calculated positions (Å). Atoms in the order of the SMILES, hydrogens last

## CC(=O)O[C@@H](O)C(=O)Cc1ccc(F)cc1

11.4 kcal/mol higher:
atom	x (Å)	y (Å)	z (Å)
C1	-0.938	-1.092	-3.742
C2	-1.442	-0.766	-2.406
O3	-2.374	-1.321	-1.856
O4	-0.791	0.295	-1.823
C5	-1.372	0.869	-0.672
O6	-2.524	1.550	-0.960
C7	-1.665	-0.154	0.417
O8	-2.629	-0.133	1.101
C9	-0.486	-1.120	0.815
C10	0.672	-0.316	1.281
C11	0.671	0.201	2.618
C12	1.726	0.924	3.100
C13	2.781	1.183	2.283
F14	3.855	1.894	2.718
C15	2.893	0.700	0.988
C16	1.792	-0.061	0.490
H17	-1.311	-2.067	-4.036
H18	-1.145	-0.275	-4.427
H19	0.183	-1.207	-3.670
H20	-0.653	1.568	-0.346
H21	-3.237	1.042	-0.507
H22	-0.208	-1.649	-0.123
H23	-0.876	-1.807	1.532
H24	-0.187	-0.009	3.253
H25	1.715	1.306	4.079
H26	3.711	0.897	0.374
H27	1.801	-0.428	-0.519

Relaxed:
atom	x (Å)	y (Å)	z (Å)
C1	-0.902	-1.115	-3.719
C2	-1.453	-0.755	-2.376
O3	-2.360	-1.310	-1.812
O4	-0.791	0.295	-1.840
C5	-1.389	0.867	-0.665
O6	-2.547	1.535	-0.964
C7	-1.626	-0.179	0.437
O8	-2.669	-0.151	1.046
C9	-0.487	-1.107	0.784
C10	0.692	-0.324	1.307
C11	0.670	0.181	2.608
C12	1.728	0.935	3.099
C13	2.806	1.180	2.267
F14	3.833	1.905	2.735
C15	2.862	0.703	0.971
C16	1.793	-0.051	0.498
H17	-1.345	-2.046	-4.055
H18	-1.138	-0.316	-4.422
H19	0.181	-1.201	-3.669
H20	-0.625	1.569	-0.330
H21	-3.261	1.060	-0.515
H22	-0.199	-1.666	-0.104
H23	-0.859	-1.806	1.530
H24	-0.183	-0.019	3.243
H25	1.728	1.327	4.105
H26	3.723	0.917	0.356
H27	1.817	-0.429	-0.516